# Computed proton affinities (gas phase, 298.15 K, from a machine-learned potential, ±0.018 eV)

## S=C=NCCCl

| ion formed | atom | proton affinity (eV) |
| --- | --- | --- |
| S=C=[NH+]CCCl | N | 8.354 |
| [SH+]=C=NCCCl | S | 8.186 |

## [SiH3]N1C=CCC1

| ion formed | atom | proton affinity (eV) |
| --- | --- | --- |
| [SiH3][NH+]1C=CCC1 | N | 9.409 |

## COC(C)=O

| ion formed | atom | proton affinity (eV) |
| --- | --- | --- |
| COC(C)=[OH+] | O | 8.496 |
| C[OH+]C(C)=O | O | 7.655 |

## CSCSCS(C)(=O)=O

| ion formed | atom | proton affinity (eV) |
| --- | --- | --- |
| C[SH+]CSCS(C)(=O)=O | S | 8.898 |
| CSCSCS(C)(=O)=[OH+] | O | 8.846 |
| CSC[SH+]CS(C)(=O)=O | S | 8.405 |